Reaction thermochemistry (computed, gas phase, 298.15 K, from a machine-learned potential, ±0.6 kcal/mol)

{"reaction": "ON=CC1CCCC1S + ClCl ⇌ ON=CC1C(S)CCC1Cl + Cl", "type": "chlorination of a saturated carbon", "heat_of_reaction_kcal_per_mol": -29.8, "delta_g_kcal_per_mol": -28.8}
{"reaction": "ON=CC1CCCC1S + C ⇌ C=NO + CC1CCCC1S", "type": "exchange of groups with methane", "heat_of_reaction_kcal_per_mol": 6.5, "delta_g_kcal_per_mol": 4.5}